Electron affinities of radicals (calculated, gas phase, 298.15 K, ±0.02 eV)

| radical | anion | electron affinity (eV) |
| --- | --- | --- |
| COC(=O)[CH]N=CCC(=O)OC | COC(=O)[CH-]N=CCC(=O)OC | 1.903 |
| COC(=O)[CH]C=NCC(C)C | COC(=O)[CH-]C=NCC(C)C | 2.296 |
| COC(=O)[CH]C=NCC(C)(C)C | COC(=O)[CH-]C=NCC(C)(C)C | 2.334 |
| COC(=O)[CH]C=NCC(=O)OC | COC(=O)[CH-]C=NCC(=O)OC | 2.463 |